# Conformers, computed (isolated molecules, atoms numbered as in the SMILES, hydrogens last, ±0.4 kJ/mol)

## C[C@H](CCc1ccn[nH]1)C[C@@](C)(C[Si](C)(C)C)c1nn[nH]c1Br

| conformer | shape | energy above the lowest (kJ/mol) |
| --- | --- | --- |
| 1 | C1-C2-C3-C4 158°; C2-C3-C4-C5 -71°; C3-C4-C5-C6 -59°; C1-C2-C10-C11 -89°; C2-C10-C11-C12 52°; hydrogen bond N9-H···N20 2.24 Å | 0.0 |
| 2 | C1-C2-C3-C4 71°; C2-C3-C4-C5 63°; C3-C4-C5-C6 -95°; C1-C2-C10-C11 -65°; C2-C10-C11-C12 -167° | 12.8 |
| 3 | C1-C2-C3-C4 -60°; C2-C3-C4-C5 -158°; C3-C4-C5-C6 172°; C1-C2-C10-C11 -178°; C2-C10-C11-C12 45° | 13.1 |
| 4 | C1-C2-C3-C4 -60°; C2-C3-C4-C5 -163°; C3-C4-C5-C6 -166°; C1-C2-C10-C11 -172°; C2-C10-C11-C12 50° | 13.5 |
| 5 | C1-C2-C3-C4 155°; C2-C3-C4-C5 -69°; C3-C4-C5-C6 110°; C1-C2-C10-C11 -64°; C2-C10-C11-C12 81° | 18.8 |

## CS[C@H](C(=O)O)c1ccccc1

| conformer | shape | energy above the lowest (kJ/mol) |
| --- | --- | --- |
| 1 | C1-S2-C3-C4 73°; S2-C3-C4-O5 -76°; C3-C4-O6-H17 -177°; S2-C3-C7-C8 -79° | 0.0 |
| 2 | C1-S2-C3-C4 73°; S2-C3-C4-O5 -77°; C3-C4-O6-H17 -176°; S2-C3-C7-C8 106° | 0.2 |
| 3 | C1-S2-C3-C4 -175°; S2-C3-C4-O5 -34°; C3-C4-O6-H17 177°; S2-C3-C7-C8 -121° | 3.5 |
| 4 | C1-S2-C3-C4 -58°; S2-C3-C4-O5 -30°; C3-C4-O6-H17 177°; S2-C3-C7-C8 67° | 4.1 |
| 5 | C1-S2-C3-C4 -170°; S2-C3-C4-O5 131°; C3-C4-O6-H17 -179°; S2-C3-C7-C8 -129° | 5.2 |

## O=C(/C=C\CF)Cc1cccs1

| conformer | shape | energy above the lowest (kJ/mol) |
| --- | --- | --- |
| 1 | O1-C2-C3-C4 1°; C3-C4-C5-F6 -180°; O1-C2-C7-C8 124°; C2-C7-C8-C9 114° | 0.0 |
| 2 | O1-C2-C3-C4 1°; C3-C4-C5-F6 -180°; O1-C2-C7-C8 116°; C2-C7-C8-C9 -57° | 0.5 |
| 3 | O1-C2-C3-C4 1°; C3-C4-C5-F6 -180°; O1-C2-C7-C8 118°; C2-C7-C8-C9 -68° | 0.5 |

## C/N=C(/Cc1ccc(F)cc1)c1ccc(F)cc1

| conformer | shape | energy above the lowest (kJ/mol) |
| --- | --- | --- |
| 1 | N2-C3-C4-C5 110°; C3-C4-C5-C6 -73°; N2-C3-C12-C13 -67° | 0.0 |
| 2 | N2-C3-C4-C5 -109°; C3-C4-C5-C6 74°; N2-C3-C12-C13 -113° | 0.0 |
| 3 | N2-C3-C4-C5 111°; C3-C4-C5-C6 -71°; N2-C3-C12-C13 -64° | 0.1 |
| 4 | N2-C3-C4-C5 112°; C3-C4-C5-C6 99°; N2-C3-C12-C13 -78° | 0.2 |

## CC(=O)[C@](N)(C#N)CC=O

| conformer | shape | energy above the lowest (kJ/mol) |
| --- | --- | --- |
| 1 | C1-C2-C4-N5 109°; C2-C4-N5-H14 47°; C2-C4-C8-C9 58°; C4-C8-C9-O10 -7° | 0.0 |
| 2 | C1-C2-C4-N5 37°; C2-C4-N5-H14 -67°; C2-C4-C8-C9 -64°; C4-C8-C9-O10 -4°; hydrogen bond N5-H···O10 2.22 Å | 0.6 |
| 3 | C1-C2-C4-N5 50°; C2-C4-N5-H14 -63°; C2-C4-C8-C9 -180°; C4-C8-C9-O10 6°; hydrogen bond N5-H···O10 2.18 Å | 1.6 |
| 4 | C1-C2-C4-N5 -169°; C2-C4-N5-H14 -159°; C2-C4-C8-C9 -179°; C4-C8-C9-O10 -2° | 1.9 |
| 5 | C1-C2-C4-N5 -167°; C2-C4-N5-H14 54°; C2-C4-C8-C9 -60°; C4-C8-C9-O10 7° | 3.2 |

## CC(=O)Nc1cc(NC[C@H]2CCCN(C(F)F)[C@H](NO)C2)cnn1

| conformer | shape | energy above the lowest (kJ/mol) |
| --- | --- | --- |
| 1 | C1-C2-N4-C5 177°; C2-N4-C5-C6 2°; C6-C7-N8-C9 -167°; C7-N8-C9-C10 68°; N8-C9-C10-C11 58° | 0.0 |
| 2 | C1-C2-N4-C5 177°; C2-N4-C5-C6 2°; C6-C7-N8-C9 -168°; C7-N8-C9-C10 -178°; N8-C9-C10-C11 60° | 5.3 |
| 3 | C1-C2-N4-C5 172°; C2-N4-C5-C6 40°; C6-C7-N8-C9 18°; C7-N8-C9-C10 -120°; N8-C9-C10-C11 -58°; hydrogen bond O20-H···O3 2.09 Å | 8.6 |
| 4 | C1-C2-N4-C5 -178°; C2-N4-C5-C6 1°; C6-C7-N8-C9 14°; C7-N8-C9-C10 -176°; N8-C9-C10-C11 68°; hydrogen bond O20-H···N14 2.28 Å | 9.7 |
| 5 | C1-C2-N4-C5 176°; C2-N4-C5-C6 3°; C6-C7-N8-C9 -9°; C7-N8-C9-C10 -169°; N8-C9-C10-C11 -82°; hydrogen bond N8-H···N14 2.09 Å | 15.5 |